**Calculated enthalpies of homolysis (isolated molecules, 298.15 K, some bonds left out, ±0.5 kcal/mol)**

CS(=O)c1ccc(N)o1:

bond  radicals formed             enthalpy of homolysis (kcal/mol)
C-S   [CH3] + Nc1ccc([S]=O)o1     50.7
C-S   C[S]=O + Nc1cc[c]o1         72.0
N-H   CS(=O)c1ccc([NH])o1 + [H]   79.7
C-H   [CH2]S(=O)c1ccc(N)o1 + [H]  102.2
C-N   CS(=O)c1cc[c]o1 + [NH2]     112.6
C-H   CS(=O)c1[c]cc(N)o1 + [H]    120.2
C-H   CS(=O)c1c[c]c(N)o1 + [H]    120.9

O=Cc1ccc(S)o1:

bond  radicals formed        enthalpy of homolysis (kcal/mol)
S-H   O=Cc1ccc([S])o1 + [H]  73.6
C-S   O=Cc1cc[c]o1 + [SH]    94.3
C-C   [CH]=O + Sc1cc[c]o1    105.6
C-H   O=Cc1c[c]c(S)o1 + [H]  121.6

O=CCNC(=O)NCO:

bond  radicals formed          enthalpy of homolysis (kcal/mol)
C-C   [CH]=O + [CH2]NC(=O)NCO  78.1
C-H   O=C[CH]NC(=O)NCO + [H]   79.3
C-N   [CH2]C=O + [NH]C(=O)NCO  85.9
C-H   O=[C]CNC(=O)NCO + [H]    91.0
C-O   [CH2]NC(=O)NCC=O + [OH]  94.3
C-N   [NH]C(=O)NCC=O + [CH2]O  94.7
C-H   O=CCNC(=O)N[CH]O + [H]   95.0
C-N   O=[C]NCC=O + [NH]CO      97.2
C-N   [NH]CC=O + O=[C]NCO      97.5
N-H   O=CCNC(=O)[N]CO + [H]    104.9
N-H   O=CC[N]C(=O)NCO + [H]    105.9
O-H   [O]CNC(=O)NCC=O + [H]    108.0